# Calculated vibrations (isolated molecules, harmonic)

## C=C[C@@H]1OCC[C@H]([Si](C)(C)C)[C@@]1(F)[N+](=O)[O-], C10H18FNO3Si

Frequencies (harmonic, cm-1): 17, 54, 68, 87, 109, 114, 144, 159, 168, 175, 176, 185, 204, 215, 229, 231, 259, 281, 320, 329, 354, 370, 420, 439, 508, 552, 599, 633, 663, 682, 685, 703, 711, 758, 770, 790, 802, 846, 866, 868, 880, 912, 916, 960, 968, 1000, 1016, 1036, 1057, 1103, 1114, 1154, 1194, 1206, 1231, 1263, 1290, 1295, 1301, 1303, 1313, 1340, 1353, 1357, 1378, 1397, 1411, 1456, 1460, 1463, 1470, 1471, 1472, 1480, 1485, 1506, 1621, 1698, 2989, 3024, 3027, 3029, 3030, 3031, 3048, 3100, 3107, 3109, 3110, 3114, 3115, 3124, 3126, 3149, 3190, 3245
Zero-point energy: 172.3 kcal/mol
Entropy at 298.15 K (vibrations below 60 cm^-1 counted as 60): 574.4 J/(mol K)
Rotational constants (GHz): 0.741, 0.407, 0.325

## C=C[C@@H]1OCC[C@@H]1/C=C/N, C8H13NO

Frequencies (harmonic, cm-1): 46, 70, 95, 125, 178, 236, 272, 309, 339, 367, 405, 509, 570, 620, 652, 666, 756, 832, 852, 889, 932, 946, 950, 967, 994, 1027, 1055, 1068, 1088, 1115, 1156, 1176, 1198, 1205, 1243, 1294, 1298, 1302, 1313, 1335, 1352, 1377, 1393, 1422, 1443, 1493, 1536, 1656, 1691, 1736, 3025, 3027, 3041, 3058, 3085, 3124, 3138, 3149, 3162, 3168, 3247, 3560, 3665
Zero-point energy: 125.8 kcal/mol
Entropy at 298.15 K (vibrations below 60 cm^-1 counted as 60): 421.1 J/(mol K)
Rotational constants (GHz): 2.270, 0.803, 0.669

## C=C[C@@H]1OCC[C@@H]1/C=C\N, C8H13NO

Frequencies (harmonic, cm-1): 25, 66, 103, 115, 182, 214, 274, 301, 337, 438, 493, 546, 581, 633, 651, 683, 748, 765, 848, 893, 925, 946, 951, 962, 999, 1026, 1041, 1053, 1094, 1111, 1123, 1155, 1200, 1209, 1242, 1287, 1296, 1298, 1313, 1320, 1367, 1375, 1396, 1443, 1458, 1497, 1536, 1655, 1690, 1724, 3014, 3040, 3051, 3063, 3080, 3123, 3150, 3164, 3174, 3195, 3246, 3566, 3672
Zero-point energy: 126.0 kcal/mol
Entropy at 298.15 K (vibrations below 60 cm^-1 counted as 60): 419.1 J/(mol K)
Rotational constants (GHz): 2.173, 0.893, 0.773

## C=C[C@@H]1OCC[C@H]1/C=C/N, C8H13NO

Frequencies (harmonic, cm-1): 41, 65, 98, 131, 164, 227, 242, 312, 347, 364, 400, 470, 588, 616, 643, 658, 697, 821, 865, 920, 935, 947, 964, 970, 1001, 1023, 1058, 1070, 1105, 1115, 1153, 1178, 1201, 1209, 1243, 1283, 1300, 1310, 1335, 1339, 1353, 1378, 1392, 1420, 1446, 1494, 1536, 1656, 1694, 1736, 2968, 3017, 3032, 3050, 3098, 3120, 3125, 3149, 3162, 3169, 3252, 3562, 3666
Zero-point energy: 125.6 kcal/mol
Entropy at 298.15 K (vibrations below 60 cm^-1 counted as 60): 423.9 J/(mol K)
Rotational constants (GHz): 2.004, 0.836, 0.628

## C=C[C@@H]1OCC[C@H]1/C=C\N, C8H13NO

Frequencies (harmonic, cm-1): 52, 70, 99, 124, 173, 211, 258, 307, 339, 409, 499, 516, 596, 626, 653, 662, 692, 733, 853, 919, 936, 950, 956, 981, 1002, 1029, 1049, 1074, 1104, 1118, 1126, 1160, 1198, 1212, 1243, 1279, 1302, 1310, 1318, 1344, 1370, 1384, 1394, 1449, 1458, 1498, 1538, 1665, 1693, 1720, 2963, 3022, 3038, 3051, 3086, 3120, 3147, 3161, 3173, 3195, 3252, 3573, 3682
Zero-point energy: 126.0 kcal/mol
Entropy at 298.15 K (vibrations below 60 cm^-1 counted as 60): 419.9 J/(mol K)
Rotational constants (GHz): 1.750, 1.117, 0.759

## C=C[C@@H]1OCC[C@@]2(C(N)=O)[C@@H]1OC[C@@H](C)[C@H]2C(C)=O, C14H21NO4

Frequencies (harmonic, cm-1): 51, 58, 67, 81, 100, 121, 145, 158, 168, 188, 204, 219, 232, 265, 277, 292, 304, 316, 350, 364, 390, 422, 428, 448, 494, 514, 540, 560, 574, 588, 592, 642, 673, 708, 743, 762, 780, 846, 858, 889, 899, 940, 945, 961, 978, 980, 1000, 1009, 1019, 1023, 1028, 1052, 1083, 1104, 1111, 1139, 1149, 1157, 1175, 1184, 1194, 1207, 1238, 1263, 1282, 1293, 1303, 1308, 1316, 1331, 1356, 1362, 1371, 1381, 1383, 1390, 1395, 1403, 1409, 1414, 1430, 1471, 1475, 1487, 1489, 1500, 1507, 1514, 1524, 1633, 1698, 1740, 1756, 2984, 2987, 2997, 3007, 3036, 3037, 3042, 3048, 3093, 3098, 3108, 3111, 3121, 3135, 3144, 3154, 3162, 3189, 3237, 3566, 3697
Zero-point energy: 214.6 kcal/mol
Entropy at 298.15 K (vibrations below 60 cm^-1 counted as 60): 571.9 J/(mol K)
Rotational constants (GHz): 0.604, 0.330, 0.278